## Conformers, computed (gas phase, atoms numbered as in the SMILES, hydrogens last, from a machine-learned potential, ±0.004 eV)

### O=C1OCC[C@H]1CCl

conformer	shape	ΔE (eV)
1	C5-C6-C7-Cl8 -65°	0.000
2	C5-C6-C7-Cl8 54°	0.038
3	C5-C6-C7-Cl8 -68°	0.049
4	C5-C6-C7-Cl8 -163°	0.137
5	C5-C6-C7-Cl8 180°	0.173

15
O=C1OCC[C@H]1CCl conformer 1, 0.000 eV
O -1.885 -0.301 1.639
C -0.794 -0.346 1.152
O 0.140 -1.251 1.520
C 1.353 -1.044 0.773
C 0.934 -0.277 -0.474
C -0.231 0.547 0.054
C -1.310 0.908 -0.939
Cl -0.663 2.000 -2.194
H 1.780 -2.021 0.570
H 2.042 -0.470 1.393
H 0.581 -0.966 -1.242
H 1.739 0.322 -0.890
H 0.133 1.457 0.538
H -2.133 1.418 -0.449
H -1.686 0.025 -1.448

15
O=C1OCC[C@H]1CCl conformer 2, 0.038 eV
O -1.490 1.804 1.065
C -0.822 1.176 0.297
O -0.105 1.744 -0.692
C 0.713 0.772 -1.364
C 0.136 -0.601 -1.009
C -0.655 -0.338 0.269
C -0.022 -0.821 1.560
Cl 1.643 -0.198 1.752
H 1.733 0.890 -1.006
H 0.670 0.996 -2.426
H 0.924 -1.339 -0.873
H -0.528 -0.947 -1.798
H -1.655 -0.770 0.232
H 0.047 -1.904 1.581
H -0.590 -0.465 2.414

15
O=C1OCC[C@H]1CCl conformer 3, 0.049 eV
O 2.054 0.678 1.487
C 1.104 0.121 1.020
O 0.247 -0.615 1.764
C -0.844 -1.088 0.955
C -0.347 -1.018 -0.486
C 0.641 0.138 -0.432
C 0.025 1.502 -0.699
Cl -0.517 1.637 -2.393
H -1.086 -2.092 1.288
H -1.702 -0.438 1.129
H -1.151 -0.860 -1.201
H 0.170 -1.939 -0.747
H 1.504 0.006 -1.081
H 0.752 2.289 -0.529
H -0.849 1.679 -0.075

15
O=C1OCC[C@H]1CCl conformer 4, 0.137 eV
O -1.065 0.928 2.027
C -0.226 0.623 1.234
O 1.077 0.455 1.578
C 1.841 0.027 0.439
C 0.820 -0.555 -0.529
C -0.391 0.329 -0.251
C -1.726 -0.296 -0.595
Cl -3.022 0.920 -0.698
H 2.351 0.893 0.017
H 2.577 -0.690 0.791
H 0.598 -1.590 -0.264
H 1.155 -0.522 -1.563
H -0.286 1.278 -0.782
H -1.678 -0.782 -1.565
H -2.024 -1.020 0.159

### O=C1OCC[C@H]1O

conformer	shape	ΔE (eV)
1	C5-C6-O7-H13 145°	0.000
2	C5-C6-O7-H13 169°	0.060

13
O=C1OCC[C@H]1O conformer 1, 0.000 eV
O -0.474 2.402 -0.284
C -0.042 1.313 -0.036
O 0.749 1.034 1.016
C 0.998 -0.390 1.066
C -0.105 -1.025 0.227
C -0.315 0.044 -0.825
O -1.593 0.053 -1.392
H 0.983 -0.681 2.111
H 1.989 -0.574 0.654
H 0.178 -1.994 -0.175
H -1.021 -1.129 0.807
H 0.461 -0.029 -1.598
H -1.809 0.976 -1.572

13
O=C1OCC[C@H]1O conformer 2, 0.060 eV
O -1.292 -0.376 -2.156
C -0.540 -0.144 -1.253
O 0.538 0.659 -1.372
C 1.165 0.842 -0.087
C 0.708 -0.345 0.755
C -0.664 -0.627 0.191
O -1.611 0.193 0.856
H 2.236 0.878 -0.253
H 0.822 1.789 0.324
H 1.359 -1.201 0.583
H 0.675 -0.127 1.819
H -0.954 -1.677 0.220
H -2.441 0.137 0.373